## Geometry (computed, gas phase, Å, at the energy minimum)

28
C11H15NO
C 2.0346 2.6868 0.9331
H 2.9837 2.6420 1.4597
H -2.4518 2.9593 -0.8174
H -1.1631 -3.8807 1.0373
H -2.4805 -1.5793 -2.1703
C -1.8151 2.1019 -0.6487
C -1.5715 -2.7709 -0.7333
C -2.2241 0.8450 -1.0686
H -1.9898 -3.6517 -1.2070
H -3.1785 0.7118 -1.5595
H -0.3044 3.2819 0.2804
N 1.4786 1.3518 0.8658
C -0.7806 -2.9987 0.5196
C 0.2649 1.1952 0.2073
H 0.5073 -0.9197 -0.1475
C -0.5905 2.2865 -0.0197
H -0.8732 -2.1464 1.1890
H 1.3789 3.3499 1.4941
H 2.0466 -0.6501 1.1443
H 2.7573 0.1032 -0.2897
O 0.6253 -3.1491 0.2912
H 0.7437 -3.8097 -0.3940
C -1.3898 -0.2551 -0.8502
C -1.8359 -1.5820 -1.2979
C -0.1481 -0.0694 -0.2411
H 2.2038 3.1256 -0.0580
H 3.3248 0.5415 1.3335
C 2.4475 0.2802 0.7477
SMILES: CN(C)c1cccc(/C=C\CO)c1

28
C11H15NS
C -2.2222 -0.6658 0.4682
C 3.0778 -0.0636 0.5865
S 3.6749 0.9606 -0.8047
C 2.9176 -1.4947 0.2063
H 2.8741 0.4288 -1.7349
C -1.8832 -1.9426 0.8955
H 3.8369 -2.0473 0.0562
C -0.5931 -2.4306 0.7497
C -0.5049 2.3364 -0.8931
H 0.1362 1.9621 -1.6888
C -2.8196 2.0127 -0.1474
C -1.2612 0.1570 -0.1424
H -0.9227 3.2819 -1.2269
H -2.8461 2.1024 0.9454
C 0.3893 -1.6170 0.1803
H 1.8151 -3.2084 -0.1701
N -1.5919 1.4150 -0.6293
C 1.7569 -2.1482 0.0494
H 0.8006 0.2616 -0.7453
H -3.2354 -0.3218 0.6025
H -2.6432 -2.5614 1.3524
C 0.0457 -0.3409 -0.2671
H 2.1583 0.3556 0.9834
H -0.3383 -3.4249 1.0892
H -3.6824 1.4288 -0.4632
H 0.1196 2.5202 -0.0106
H -2.9176 3.0040 -0.5803
H 3.8588 0.0401 1.3392
SMILES: CN(C)c1cccc(/C=C\CS)c1